Computed bond dissociation enthalpies (isolated molecules, 298.15 K, ±0.5 kcal/mol)

COP(=O)(OC)OCc1ccncc1

bond: radicals formed | bond dissociation enthalpy (kcal/mol)
- C-H: COP(=O)(OC)OCc1[c]cncc1 + hydrogen atom, [H] | 113.4
- O-P: methoxy radical, C[O] + CO[P](=O)OCc1ccncc1 | 113.1
- O-P: CO[P](=O)OC + [O]Cc1ccncc1 | 113.0
- C-H: COP(=O)(OC)OCc1c[c]ncc1 + hydrogen atom, [H] | 107.2
- C-C: [CH2]OP(=O)(OC)OC + [c]1ccncc1 | 102.2
- C-H: [CH2]OP(=O)(OC)OCc1ccncc1 + hydrogen atom, [H] | 100.1
- C-O: methyl radical, [CH3] + COP([O])(=O)OCc1ccncc1 | 92.3
- C-H: COP(=O)(OC)O[CH]c1ccncc1 + hydrogen atom, [H] | 87.4
- C-O: COP([O])(=O)OC + [CH2]c1ccncc1 | 79.7

COc1ccc(COP(=O)(OC)OC)cc1

- O-P: COc1ccc(C[O])cc1 + CO[P](=O)OC | 114.3
- C-H: COc1[c]cc(COP(=O)(OC)OC)cc1 + hydrogen atom, [H] | 113.9
- O-P: COc1ccc(CO[P](=O)OC)cc1 + methoxy radical, C[O] | 113.1
- C-H: COc1c[c]c(COP(=O)(OC)OC)cc1 + hydrogen atom, [H] | 112.9
- C-C: COc1cc[c]cc1 + [CH2]OP(=O)(OC)OC | 104.9
- C-O: methoxy radical, C[O] + COP(=O)(OC)OCc1cc[c]cc1 | 102.5
- C-H: [CH2]OP(=O)(OC)OCc1ccc(OC)cc1 + hydrogen atom, [H] | 100.1
- C-H: [CH2]Oc1ccc(COP(=O)(OC)OC)cc1 + hydrogen atom, [H] | 97.8
- C-O: COc1ccc(COP([O])(=O)OC)cc1 + methyl radical, [CH3] | 91.0
- C-H: COc1ccc([CH]OP(=O)(OC)OC)cc1 + hydrogen atom, [H] | 87.7
- C-O: [CH2]c1ccc(OC)cc1 + COP([O])(=O)OC | 80.3
- C-O: methyl radical, [CH3] + COP(=O)(OC)OCc1ccc([O])cc1 | 65.7

C#CCCOP(OC)OC

- C-H: [C]#CCCOP(OC)OC + hydrogen atom, [H] | 133.3
- C-C: [C]#C + [CH2]COP(OC)OC | 126.0
- C-H: C#CCCOP(O[CH2])OC + hydrogen atom, [H] | 98.2
- C-H: C#CC[CH]OP(OC)OC + hydrogen atom, [H] | 97.6
- O-P: C#CCC[O] + CO[P]OC | 95.6
- O-P: C#CCCO[P]OC + methoxy radical, C[O] | 95.4
- C-H: C#C[CH]COP(OC)OC + hydrogen atom, [H] | 90.4
- C-C: C#C[CH2] + [CH2]OP(OC)OC | 77.5
- C-O: C#CC[CH2] + COP([O])OC | 59.9
- C-O: C#CCCOP([O])OC + methyl radical, [CH3] | 57.9

C=C(C)COP(OC)OC

- C-H: [CH]=C(C)COP(OC)OC + hydrogen atom, [H] | 112.6
- C-C: C=[C]COP(OC)OC + methyl radical, [CH3] | 100.8
- C-H: [CH2]OP(OC)OCC(=C)C + hydrogen atom, [H] | 97.7
- C-C: C=[C]C + [CH2]OP(OC)OC | 96.9
- O-P: C=C(C)C[O] + CO[P]OC | 95.7
- O-P: C=C(C)CO[P]OC + methoxy radical, C[O] | 95.5
- C-H: [CH2]C(=C)COP(OC)OC + hydrogen atom, [H] | 89.4
- C-H: C=C(C)[CH]OP(OC)OC + hydrogen atom, [H] | 83.3
- C-O: C=C(C)COP([O])OC + methyl radical, [CH3] | 57.3
- C-O: [CH2]C(=C)C + COP([O])OC | 45.4

CCCOP(OC)OC

- C-H: [CH2]CCOP(OC)OC + hydrogen atom, [H] | 101.9
- C-H: C[CH]COP(OC)OC + hydrogen atom, [H] | 99.7
- C-H: [CH2]OP(OC)OCCC + hydrogen atom, [H] | 97.9
- C-H: CC[CH]OP(OC)OC + hydrogen atom, [H] | 96.8
- O-P: CCC[O] + CO[P]OC | 95.7
- O-P: CCCO[P]OC + methoxy radical, C[O] | 95.3
- C-C: methyl radical, [CH3] + [CH2]COP(OC)OC | 90.8
- C-C: ethyl radical, [CH2]C + [CH2]OP(OC)OC | 88.2
- C-O: [CH2]CC + COP([O])OC | 59.4
- C-O: CCCOP([O])OC + methyl radical, [CH3] | 57.3

COP(OC)OCBr

- C-H: [CH2]OP(OC)OCBr + hydrogen atom, [H] | 98.8
- C-H: COP(OC)O[CH]Br + hydrogen atom, [H] | 97.6
- O-P: methoxy radical, C[O] + CO[P]OCBr | 95.5
- O-P: CO[P]OC + [O]CBr | 94.1
- C-Br: [CH2]OP(OC)OC + bromine atom, [Br] | 68.9
- C-O: methyl radical, [CH3] + COP([O])OCBr | 59.5
- C-O: COP([O])OC + [CH2]Br | 58.2